Conformers, computed (isolated molecules, atoms numbered as in the SMILES, hydrogens last, ±0.4 kJ/mol):

**C#C[C@H]1C(=O)OC[C@@H]1SC**

conformer	shape	ΔE (kJ/mol)
1	C7-C8-S9-C10 167°	0.0
2	C7-C8-S9-C10 -57°	2.1
3	C7-C8-S9-C10 71°	3.9
4	C7-C8-S9-C10 -71°	4.2
5	C7-C8-S9-C10 72°	4.9

**CC(=O)Oc1csc(C(C)(C)C)n1**

conformer	shape	ΔE (kJ/mol)
1	C1-C2-O4-C5 -179°; C2-O4-C5-C6 -1°; S7-C8-C9-C10 -121°	0.0
2	C1-C2-O4-C5 -174°; C2-O4-C5-C6 -108°; S7-C8-C9-C10 0°	3.0
3	C1-C2-O4-C5 -8°; C2-O4-C5-C6 119°; S7-C8-C9-C10 -121°	14.4

**N#CC/C=C/c1cccc(O)c1**

conformer	shape	ΔE (kJ/mol)
1	C2-C3-C4-C5 1°; C4-C5-C6-C7 171°; C9-C10-O11-H20 0°	0.0
2	C2-C3-C4-C5 1°; C4-C5-C6-C7 -13°; C9-C10-O11-H20 -180°	0.2
3	C2-C3-C4-C5 125°; C4-C5-C6-C7 -166°; C9-C10-O11-H20 -179°	3.3
4	C2-C3-C4-C5 124°; C4-C5-C6-C7 13°; C9-C10-O11-H20 0°	3.4
5	C2-C3-C4-C5 -125°; C4-C5-C6-C7 7°; C9-C10-O11-H20 -1°	3.5

**O=COCCn1cnc(N(O)CF)c1S**

conformer	shape	ΔE (kJ/mol)
1	O1-C2-O3-C4 -3°; C2-O3-C4-C5 -101°; O3-C4-C5-N6 54°; C4-C5-N6-C7 -103°; N8-C9-N10-O11 -25°	0.0
2	O1-C2-O3-C4 -1°; C2-O3-C4-C5 -173°; O3-C4-C5-N6 65°; C4-C5-N6-C7 -94°; N8-C9-N10-O11 -18°; hydrogen bond O11-H···N8 2.13 Å	6.9
3	O1-C2-O3-C4 -1°; C2-O3-C4-C5 -175°; O3-C4-C5-N6 65°; C4-C5-N6-C7 -95°; N8-C9-N10-O11 124°	11.0
4	O1-C2-O3-C4 -1°; C2-O3-C4-C5 76°; O3-C4-C5-N6 55°; C4-C5-N6-C7 -101°; N8-C9-N10-O11 -127°	11.9
5	O1-C2-O3-C4 0°; C2-O3-C4-C5 -179°; O3-C4-C5-N6 180°; C4-C5-N6-C7 -98°; N8-C9-N10-O11 131°	17.4